Effects of one substituent, computed (gas phase)

Length of the C-C bond

substituent	molecule	length of the C-C bond (Å)
hydroxy	CP(C)C(O)(O)CO	1.519
4-aminophenyl	CP(C)C(O)(O)Cc1ccc(N)cc1	1.530
cyano	CP(C)C(O)(O)CC#N	1.532
nitro	CP(C)C(O)(O)C[N+](=O)[O-]	1.523
H	CP(C)C(C)(O)O	1.512
phenyl	CP(C)C(O)(O)Cc1ccccc1	1.531
methoxy	COCC(O)(O)P(C)C	1.525
hydroxymethyl	CP(C)C(O)(O)CCO	1.524

Length of the C=O bond

substituent	molecule	length of the C=O bond (Å)
cyclopropyl	O=C(CP(=O)(O)O)OCC1CC1	1.215
amino	NCOC(=O)CP(=O)(O)O	1.216
vinyl	C=CCOC(=O)CP(=O)(O)O	1.212
tert-butyl	CC(C)(C)COC(=O)CP(=O)(O)O	1.214
chloro	O=C(CP(=O)(O)O)OCCl	1.207
H	COC(=O)CP(=O)(O)O	1.213
mercapto	O=C(CP(=O)(O)O)OCS	1.214
acetoxy	CC(=O)OCOC(=O)CP(=O)(O)O	1.196

Length of the N-S bond

substituent	molecule	length of the N-S bond (Å)
hydroxymethyl	CC(=O)CNS(=O)(=O)c1cccc(CO)c1	1.640
formyl	CC(=O)CNS(=O)(=O)c1cccc(C=O)c1	1.638
carbamoyl	CC(=O)CNS(=O)(=O)c1cccc(C(N)=O)c1	1.651
trifluoromethyl	CC(=O)CNS(=O)(=O)c1cccc(C(F)(F)F)c1	1.638
H	CC(=O)CNS(=O)(=O)c1ccccc1	1.641
vinyl	C=Cc1cccc(S(=O)(=O)NCC(C)=O)c1	1.642
methylthio	CSc1cccc(S(=O)(=O)NCC(C)=O)c1	1.643
isopropyl	CC(=O)CNS(=O)(=O)c1cccc(C(C)C)c1	1.642